## Computed bond dissociation enthalpies of CN(C)COC(=N)CN(C)C (gas phase, 298.15 K, machine-learned potential, ±0.5 kcal/mol)

| bond | radicals formed | bond dissociation enthalpy (kcal/mol) |
| --- | --- | --- |
| C-N | [CH3] + C[N]COC(=N)CN(C)C | 81.4 |
| C-N | C[N]C + [CH2]OC(=N)CN(C)C | 83.2 |
| C-O | [CH2]N(C)C + CN(C)CC(=N)[O] | 79.1 |
| C-O | CN(C)C[O] + CN(C)C[C]=N | 98.6 |
| C-C | CN(C)CO[C]=N + [CH2]N(C)C | 85.3 |
| C-N | [CH2]C(=N)OCN(C)C + C[N]C | 74.5 |
| C-N | C[N]CC(=N)OCN(C)C + [CH3] | 78.5 |
| C-H | [CH2]N(C)COC(=N)CN(C)C + [H] | 93.6 |
| C-H | CN(C)[CH]OC(=N)CN(C)C + [H] | 96.1 |
| N-H | CN(C)COC(=[N])CN(C)C + [H] | 99.3 |
| C-H | CN(C)[CH]C(=N)OCN(C)C + [H] | 87.8 |
| C-H | [CH2]N(C)CC(=N)OCN(C)C + [H] | 93.3 |